## Conformers (calculated, gas phase, atoms numbered as in the SMILES, hydrogens last, machine-learned potential, ±0.004 eV)

### N#C[C@@](O)(C=O)CS

conformer: shape, ΔE (eV)
1: C2-C3-O4-H9 105°; C2-C3-C5-O6 -112°; C2-C3-C7-S8 -171°; C3-C7-S8-H13 -59°; hydrogen bond O4-H···O6 2.03 Å, 0.000
2: C2-C3-O4-H9 -75°; C2-C3-C5-O6 95°; C2-C3-C7-S8 69°; C3-C7-S8-H13 -69°, 0.060
3: C2-C3-O4-H9 -161°; C2-C3-C5-O6 112°; C2-C3-C7-S8 169°; C3-C7-S8-H13 74°, 0.076
4: C2-C3-O4-H9 115°; C2-C3-C5-O6 -118°; C2-C3-C7-S8 -175°; C3-C7-S8-H13 94°; hydrogen bond O4-H···O6 2.03 Å, 0.087
5: C2-C3-O4-H9 115°; C2-C3-C5-O6 -123°; C2-C3-C7-S8 -56°; C3-C7-S8-H13 -88°; hydrogen bond O4-H···O6 2.00 Å, 0.101

### Nc1ccccc1S(=O)(=O)N[C@@H]1[C@@H](Cl)CN1C=O

1: H19-N1-C2-C3 -143°; C6-C7-S8-O9 134°; C7-S8-N11-C12 61°; S8-N11-C12-C13 -97°; C15-N16-C17-O18 -21°; hydrogen bond N1-H···O9 2.13 Å, 0.000
2: H19-N1-C2-C3 145°; C6-C7-S8-O9 -4°; C7-S8-N11-C12 -62°; S8-N11-C12-C13 -87°; C15-N16-C17-O18 -24°; hydrogen bond N1-H···O10 2.09 Å, 0.090

### N#Cc1ccc(COC(=S)CCF)cc1

1: C5-C6-C7-O8 33°; C6-C7-O8-C9 76°; C7-O8-C9-S10 3°; O8-C9-C11-C12 104°; C9-C11-C12-F13 -63°, 0.000
2: C5-C6-C7-O8 138°; C6-C7-O8-C9 168°; C7-O8-C9-S10 4°; O8-C9-C11-C12 96°; C9-C11-C12-F13 -62°, 0.025
3: C5-C6-C7-O8 100°; C6-C7-O8-C9 179°; C7-O8-C9-S10 1°; O8-C9-C11-C12 116°; C9-C11-C12-F13 -63°, 0.036
4: C5-C6-C7-O8 -89°; C6-C7-O8-C9 -179°; C7-O8-C9-S10 -1°; O8-C9-C11-C12 -113°; C9-C11-C12-F13 63°, 0.038
5: C5-C6-C7-O8 58°; C6-C7-O8-C9 82°; C7-O8-C9-S10 4°; O8-C9-C11-C12 88°; C9-C11-C12-F13 -177°, 0.054